## Bond lengths and angles of O=C1N[C@H]([C@H]2CO2)[C@H]1[C@@H]1CO1 (computed, gas phase, atoms numbered as in the SMILES, hydrogens last)

| bond | length (Å) |
| --- | --- |
| O1=C2 | 1.202 |
| C2-N3 | 1.366 |
| N3-C4 | 1.460 |
| C4-C5 | 1.498 |
| C5-C6 | 1.460 |
| C6-O7 | 1.435 |
| C4-C8 | 1.557 |
| C8-C9 | 1.495 |
| C9-C10 | 1.462 |
| C10-O11 | 1.436 |
| C8-C2 | 1.544 |
| O11-C9 | 1.427 |
| O7-C5 | 1.426 |
| N3-H12 | 1.007 |
| C4-H13 | 1.091 |
| C5-H14 | 1.086 |
| C6-H15 | 1.082 |
| C6-H16 | 1.082 |
| C8-H17 | 1.091 |
| C9-H18 | 1.085 |
| C10-H19 | 1.082 |
| C10-H20 | 1.081 |

| angle | value (degrees) |
| --- | --- |
| O1-C2-N3 | 133.2 |
| O1-C2-C8 | 135.3 |
| N3-C2-C8 | 91.5 |
| C2-N3-C4 | 95.7 |
| N3-C4-C5 | 114.8 |
| N3-C4-C8 | 87.5 |
| C5-C4-C8 | 116.9 |
| C4-C5-C6 | 121.9 |
| C4-C5-O7 | 115.5 |
| C6-C5-O7 | 59.6 |
| C5-C6-O7 | 59.0 |
| C6-O7-C5 | 61.3 |
| C4-C8-C9 | 116.6 |
| C4-C8-C2 | 85.0 |